**Computed electron affinities of radicals (gas phase, 298.15 K, machine-learned potential, ±0.03 eV)**

| radical | anion | electron affinity (eV) |
| --- | --- | --- |
| CS(=O)(=O)c1cccc(NC(=O)[CH]O)c1 | CS(=O)(=O)c1cccc(NC(=O)[CH-]O)c1 | 1.771 |
| CS[CH]C(=O)Nc1cccc(-c2ccccc2)c1 | CS[CH-]C(=O)Nc1cccc(-c2ccccc2)c1 | 2.159 |
| CS[CH]C(=O)Nc1cccc(Br)c1 | CS[CH-]C(=O)Nc1cccc(Br)c1 | 2.286 |
| [CH2]S(=O)(=O)c1cccc(NC(=O)C[N+](=O)[O-])c1 | [CH2-]S(=O)(=O)c1cccc(NC(=O)C[N+](=O)[O-])c1 | 2.603 |
| [CH2]S(=O)(=O)c1cccc(NC(=O)CO)c1 | [CH2-]S(=O)(=O)c1cccc(NC(=O)CO)c1 | 2.614 |
| CSCC(=O)[N]c1cccc(-c2ccccc2)c1 | CSCC(=O)[N-]c1cccc(-c2ccccc2)c1 | 2.983 |
| CSCC(=O)[N]c1cccc(Br)c1 | CSCC(=O)[N-]c1cccc(Br)c1 | 3.175 |
| CS(=O)(=O)c1cccc([N]C(=O)CO)c1 | CS(=O)(=O)c1cccc([N-]C(=O)CO)c1 | 3.548 |
| CS(=O)(=O)c1cccc([N]C(=O)C[N+](=O)[O-])c1 | CS(=O)(=O)c1cccc([N-]C(=O)C[N+](=O)[O-])c1 | 3.810 |